Calculated conformers (gas phase, atoms numbered as in the SMILES, hydrogens last, from a machine-learned potential, ±0.004 eV)

c1cnc(OC[C@H]2CCC[C@@H]3CCCC[C@@H]32)cn1:

conformer: shape | ΔE (eV)
1: N3-C4-O5-C6 2°; C4-O5-C6-C7 -104°; O5-C6-C7-C8 -64°; C6 on C7 axial; C12 on C11 equatorial; C15 on C16 axial; C10 on C11 axial; C7 on C16 equatorial | 0.000
2: N3-C4-O5-C6 -1°; C4-O5-C6-C7 -179°; O5-C6-C7-C8 64° | 0.081
3: N3-C4-O5-C6 -1°; C4-O5-C6-C7 180°; O5-C6-C7-C8 -60° | 0.090
4: N3-C4-O5-C6 -4°; C4-O5-C6-C7 -80°; O5-C6-C7-C8 -179° | 0.096
5: N3-C4-O5-C6 1°; C4-O5-C6-C7 179°; O5-C6-C7-C8 -67° | 0.100

c1cnc(OCC2CCCCC2)nc1:

1: N3-C4-O5-C6 0°; C4-O5-C6-C7 179°; O5-C6-C7-C8 176°; C6 on C7 equatorial | 0.000
2: N3-C4-O5-C6 0°; C4-O5-C6-C7 -180°; O5-C6-C7-C8 -63°; C6 on C7 equatorial | 0.009
3: N3-C4-O5-C6 178°; C4-O5-C6-C7 -82°; O5-C6-C7-C8 177°; C6 on C7 equatorial | 0.012
4: N3-C4-O5-C6 -1°; C4-O5-C6-C7 -102°; O5-C6-C7-C8 -174°; C6 on C7 equatorial | 0.052

c1cnc(OC[C@H]2CCc3c(ccc4[nH]ccc34)CSC2)nn1:

1: N3-C4-O5-C6 17°; C4-O5-C6-C7 64°; O5-C6-C7-C8 51° | 0.000
2: N3-C4-O5-C6 179°; C4-O5-C6-C7 -177°; O5-C6-C7-C8 59° | 0.020
3: N3-C4-O5-C6 -5°; C4-O5-C6-C7 -76°; O5-C6-C7-C8 178° | 0.034
4: N3-C4-O5-C6 178°; C4-O5-C6-C7 -175°; O5-C6-C7-C8 57° | 0.039
5: N3-C4-O5-C6 178°; C4-O5-C6-C7 -178°; O5-C6-C7-C8 56° | 0.039